## Reaction enthalpies from bond strengths (calculated, gas phase, 298.15 K, bond dissociation enthalpies in kcal/mol, from a machine-learned potential, ±0.5 kcal/mol)

CN(C)c1ccc(O)[nH]1 + hydrogen chloride (Cl) → CN(C)c1ccc(Cl)[nH]1 + water (O); broken C-O in CN(C)c1ccc(O)[nH]1 114.4, Cl-H in hydrogen chloride (Cl) 103.0; formed C-Cl in CN(C)c1ccc(Cl)[nH]1 101.2, O-H in water (O) 118.6; ΔH 217.4 - 219.8 = -2.4 kcal/mol

COC(=O)c1ccc(C(F)(F)F)[nH]1 + hydrogen ([H][H]) → O=C(O)c1ccc(C(F)(F)F)[nH]1 + methane (C); broken O-C in COC(=O)c1ccc(C(F)(F)F)[nH]1 90.2, H-H in hydrogen ([H][H]) 104.1; formed O-H in O=C(O)c1ccc(C(F)(F)F)[nH]1 111.9, C-H in methane (C) 104.7; ΔH 194.3 - 216.6 = -22.3 kcal/mol